**Enthalpies of isomers, calculated (gas phase, 298.15 K)**

C9H8F3N (±0.02 eV):

isomer                          enthalpy above the lowest of these (eV)
N=C(CC(F)F)c1ccc(F)cc1          0.000
C=NCc1ccc(C(F)(F)F)cc1          0.062
FC(F)(F)c1ccnc(C2CC2)c1         0.179
FC(F)(F)c1ccc(C2CC2)nc1         0.241
Fc1ccc([C@@H]2N[C@H]2C(F)F)cc1  0.805

C8H13NO5 (±0.01 eV):

isomer                                         enthalpy above the lowest of these (eV)
CC(=O)O[C@@H]1C[C@H]([N+](=O)[O-])CC[C@@H]1O   0.000
CC(=O)O[C@@H]1C[C@@H]([N+](=O)[O-])CC[C@@H]1O  0.010
CC(=O)O[C@@H]1C[C@H]([N+](=O)[O-])CC[C@H]1O    0.027
CC(=O)O[C@@H]1C[C@@H]([N+](=O)[O-])CC[C@H]1O   0.058